Calculated proton affinities (isolated molecules, 298.15 K, ±2 kJ/mol)

**CC1OCNCC1OC(F)(F)F**

ion formed: atom; proton affinity (kJ/mol)
CC1OC[NH2+]CC1OC(F)(F)F: N; 900

**CC1SC(C#N)CC1Cc1ccc2scnc2c1[N+](=O)[O-]**

CC1SC(C#N)CC1Cc1ccc2sc[nH+]c2c1[N+](=O)[O-]: N; 921
CC1SC(C#[NH+])CC1Cc1ccc2scnc2c1[N+](=O)[O-]: N; 838
CC1[SH+]C(C#N)CC1Cc1ccc2scnc2c1[N+](=O)[O-]: S; 817

**CC1SCC1CCO**

CC1[SH+]CC1CCO: S; 874